**Calculated effects of one substituent (isolated molecules, 298.15 K, ±0.5 kcal/mol)**

Bond dissociation enthalpy:

{"substituent": "isopropenyl", "molecule": "C=C(C)c1ccccc1", "product": "C=C(C)c1cc[c]cc1 + [H]", "bond_dissociation_enthalpy_kcal_per_mol": 112.6}
{"substituent": "aminomethyl", "molecule": "NCc1ccccc1", "product": "NCc1cc[c]cc1 + [H]", "bond_dissociation_enthalpy_kcal_per_mol": 112.8}
{"substituent": "difluoromethyl", "molecule": "FC(F)c1ccccc1", "product": "FC(F)c1cc[c]cc1 + [H]", "bond_dissociation_enthalpy_kcal_per_mol": 112.8}
{"substituent": "benzyl", "molecule": "c1ccc(Cc2ccccc2)cc1", "product": "[c]1ccc(Cc2ccccc2)cc1 + [H]", "bond_dissociation_enthalpy_kcal_per_mol": 112.8}
{"substituent": "ethyl", "molecule": "CCc1ccccc1", "product": "CCc1cc[c]cc1 + [H]", "bond_dissociation_enthalpy_kcal_per_mol": 112.9}

Deprotonation enthalpy:

{"substituent": "acetamido", "molecule": "CC(=O)NCC(CC=O)N(C)C", "product": "CC(=O)NCC([CH-]C=O)N(C)C", "deprotonation_enthalpy_kcal_per_mol": 344.1}
{"substituent": "nitro", "molecule": "CN(C)C(CC=O)C[N+](=O)[O-]", "product": "CN(C)C([CH-]C=O)C[N+](=O)[O-]", "deprotonation_enthalpy_kcal_per_mol": 345.6}
{"substituent": "cyano", "molecule": "CN(C)C(CC#N)CC=O", "product": "CN(C)C([CH-]C=O)CC#N", "deprotonation_enthalpy_kcal_per_mol": 348.3}
{"substituent": "4-pyridyl", "molecule": "CN(C)C(CC=O)Cc1ccncc1", "product": "CN(C)C([CH-]C=O)Cc1ccncc1", "deprotonation_enthalpy_kcal_per_mol": 353.5}
{"substituent": "H", "molecule": "CC(CC=O)N(C)C", "product": "CC([CH-]C=O)N(C)C", "deprotonation_enthalpy_kcal_per_mol": 358.9}